Calculated heats of reaction (gas phase, 298.15 K, from a machine-learned potential, ±3 kJ/mol)

| reaction | type | ΔH (kJ/mol) |
| --- | --- | --- |
| CC(=O)C#CCCC(=O)Sc1n[nH]nc1C#N + methylamine, CN = CN=C(C)C#CCCC(=O)Sc1n[nH]nc1C#N + water, O | imine formation with methylamine | -20.4 |
| CC(=O)C#CCCC(=O)Sc1n[nH]nc1C#N + hydrogen, [H][H] = CC(=O)C=CCCC(=O)Sc1n[nH]nc1C#N | hydrogenation of the C#C bond to C=C | -184.6 |
| CC(O)(C#N)CN + chlorine, ClCl = N#CC(O)(CN)CCl + hydrogen chloride, Cl | chlorination of a saturated carbon | -104.7 |
| CC(O)(C#N)CN + water, O = CC(O)(CN)C(N)=O | addition of water to the C≡N bond | -94.1 |
| C=CC1CCCC1C(C)C + methane, C = ethylene, C=C + CC(C)C1CCCC1C | exchange of groups with methane | 21.2 |
| C=CC1CCCC1C(C)C + hydrogen chloride, Cl = CC(C)C1CCCC1CCCl | addition of hydrogen chloride to the C=C bond | -64.3 |